Electron affinities of radicals, computed (isolated molecules, 298.15 K, ±0.03 eV)

radical: anion; electron affinity (eV)
CC(=O)Oc1cccc(NC(=O)[CH]C2CC2)c1: CC(=O)Oc1cccc(NC(=O)[CH-]C2CC2)c1; 1.813
[CH2]C(=O)NCOC(=O)c1cccc(N(C)C)c1: [CH2-]C(=O)NCOC(=O)c1cccc(N(C)C)c1; 1.975
NCCNC(=O)N[CH]C=O: NCCNC(=O)N[CH-]C=O; 2.066
O=C(O)[CH]PC1CCC1: O=C(O)[CH-]PC1CCC1; 2.176
[CH2]C(=O)Oc1cccc(NC(=O)CC2CC2)c1: [CH2-]C(=O)Oc1cccc(NC(=O)CC2CC2)c1; 2.296
[O]Cc1cccc(S(=O)(=O)NCS)c1: O=S(=O)(NCS)c1cccc(C[O-])c1; 2.695
NCC[N]C(=O)NCC=O: NCC[N-]C(=O)NCC=O; 2.905
NCCNC(=O)[N]CC=O: NCCNC(=O)[N-]CC=O; 2.932
CC(=O)Oc1cccc([N]C(=O)CC2CC2)c1: CC(=O)Oc1cccc([N-]C(=O)CC2CC2)c1; 2.957
COc1cc([O])cc(-c2ccccc2)n1: COc1cc([O-])cc(-c2ccccc2)n1; 3.125
CC(=O)[N]COC(=O)c1cccc(N(C)C)c1: CC(=O)[N-]COC(=O)c1cccc(N(C)C)c1; 3.151
O=S(=O)(NC[S])c1cccc(CO)c1: O=S(=O)(NC[S-])c1cccc(CO)c1; 3.300
O=S(=O)([N]CS)c1cccc(CO)c1: O=S(=O)([N-]CS)c1cccc(CO)c1; 3.485
[O]C(=O)CPC1CCC1: O=C([O-])CPC1CCC1; 3.557